Calculated geometry (gas phase, Å, at the energy minimum):

40
C12H17BrClN5O3S
N 0.688 -2.237 -2.484
H 3.225 2.169 0.775
C 0.246 0.846 0.936
C 1.595 0.155 1.348
C 0.670 2.242 0.374
Br 1.301 -1.785 1.758
H -0.848 -5.680 -2.014
C -0.633 0.011 -0.008
H -1.601 -5.036 -0.663
N -0.843 -2.627 -0.969
H 1.057 2.825 1.222
O 1.987 0.802 2.500
H 0.929 2.168 3.590
H 0.778 0.482 4.142
O 1.691 2.120 -0.597
H -1.000 -0.857 0.544
C -2.744 -0.107 -1.422
C -0.436 3.056 -0.275
Cl -1.610 2.171 2.679
H 0.034 3.919 -0.745
C -0.018 -1.737 -1.467
H -3.052 -0.993 -0.870
C -1.834 0.768 -0.572
H -2.237 -0.436 -2.328
N 2.671 0.209 0.421
H -3.625 0.461 -1.714
H 2.460 -0.406 -0.353
N -1.310 -4.881 -1.613
C 0.834 1.133 3.270
N 0.318 -3.547 -2.699
H 1.327 -1.769 -3.098
C -0.593 -3.713 -1.764
C 2.867 1.559 -0.056
C -0.370 0.930 2.345
H -0.860 -0.015 2.561
O 0.195 -0.480 -1.079
H -2.401 1.149 0.281
H 3.601 1.545 -0.854
S -1.318 2.180 -1.575
H -1.141 3.407 0.472

Structure: C[C@@H]1SC[C@@H]2OCN[C@@]3(Br)OC[C@@H](Cl)[C@@]23[C@@H]1Oc1nc(N)n[nH]1

40
C12H17BrClN5O3S
Cl -0.017 -3.910 -0.594
H -2.679 5.303 0.134
N 0.111 -0.359 2.571
H -0.511 -1.879 -1.534
O -1.721 -1.070 1.264
H 3.782 -1.833 -0.097
N -1.810 4.819 -0.019
C 1.005 0.895 -2.748
H 0.449 0.923 0.351
C 0.374 -1.244 0.343
N -2.752 1.765 -1.251
H -0.467 -0.300 3.399
H -3.406 1.141 -1.682
C -1.889 -2.003 0.164
H -2.604 -1.555 -0.517
H 0.573 1.873 -2.545
C 1.462 0.245 -1.449
C -1.507 1.530 -0.835
H 2.240 0.875 -1.022
H 0.264 0.284 -3.260
Br -0.480 -3.162 2.624
O -0.962 0.328 -1.004
C 1.506 -0.766 2.932
N -3.089 3.071 -0.974
H -2.260 -2.942 0.566
S 2.241 -1.346 -1.921
H 2.201 -0.244 0.708
O 2.052 -1.716 2.048
C 1.874 -1.292 0.718
N -0.964 2.601 -0.303
C -1.982 3.511 -0.414
C -0.429 -1.224 1.638
H -1.167 4.915 0.748
C -0.495 -2.199 -0.501
C 2.727 -2.012 -0.289
H 1.861 1.027 -3.408
H 2.122 0.137 2.933
H 1.508 -1.237 3.911
C 0.318 0.132 -0.385
H 2.523 -3.079 -0.300

Structure: C[C@@H]1SC[C@@H]2OCN[C@@]3(Br)OC[C@H](Cl)[C@]23[C@@H]1Oc1nc(N)n[nH]1

13
C3H6F2OSi
F -0.947 1.921 -1.957
C 0.931 -0.027 0.546
Si 0.092 -1.680 0.831
F -1.898 1.347 -0.076
C -0.913 1.012 -0.951
H -1.125 0.030 -1.367
H 1.132 -2.721 0.891
H 0.724 2.097 -0.020
O 1.421 0.250 -0.795
H -0.627 -1.623 2.116
H 1.640 0.283 1.310
C 0.413 1.086 -0.261
H -0.844 -1.975 -0.266

Structure: FC(F)[C@@H]1O[C@@H]1[SiH3]

13
C3H6F2OSi
F 1.987 1.556 0.929
H 0.965 0.235 -1.199
O -1.060 0.644 -0.691
Si -0.701 -2.087 -0.133
C 0.326 0.618 -0.411
H 0.095 -2.881 0.821
H -2.109 -2.514 -0.074
H -0.173 -2.238 -1.499
C 0.835 1.847 0.271
C -0.575 -0.277 0.325
H -0.834 0.040 1.333
F 1.131 2.798 -0.648
H 0.114 2.259 0.976

Structure: FC(F)[C@@H]1O[C@H]1[SiH3]